Computed geometry (gas phase, Å, at the energy minimum)

**Fc1ccc([C@H]2[C@H]3C=CC=C[C@H]32)cc1, C13H11F**

25
Fc1ccc([C@H]2[C@H]3C=CC=C[C@H]32)cc1
C -0.90 1.45 -0.65
C 1.81 -0.86 1.21
H -2.34 -1.04 0.36
H -1.35 1.95 0.20
C -1.31 -0.74 0.49
H 0.76 -0.30 -3.67
C 0.29 0.17 -2.81
H 2.10 1.11 2.10
F 0.58 2.27 -3.84
C 0.96 -1.88 0.99
H -1.77 -0.54 2.64
H 1.33 -2.83 0.65
H -1.00 -2.67 1.49
C -0.45 2.20 -1.73
H -0.55 3.28 -1.75
C 0.14 1.54 -2.79
H -0.05 -1.64 -1.72
C -0.96 -0.46 1.93
C 1.37 0.36 1.86
C -0.48 -1.76 1.24
C -0.16 -0.56 -1.72
H 2.86 -0.97 0.98
H -0.18 1.35 2.89
C 0.09 0.51 2.27
C -0.76 0.06 -0.63

Rotational constants (GHz): 1.482, 0.465, 0.455

**Fc1ccc([C@@H]2[C@H]3C=CC=C[C@H]32)cc1, C13H11F**

25
Fc1ccc([C@@H]2[C@H]3C=CC=C[C@H]32)cc1
H -1.11 -4.40 0.55
H -1.95 -2.44 1.73
C -0.17 1.05 -0.37
H -1.18 3.47 -2.55
C 1.55 -2.37 -0.06
H -1.07 1.00 -2.31
C 0.76 -3.47 -0.10
H 1.79 -0.40 0.83
C -0.35 -1.08 1.08
H 1.15 -4.39 -0.49
C 0.30 1.89 0.65
C -0.77 3.02 -1.66
H -0.52 -0.40 1.90
C -0.70 1.63 -1.52
C -0.12 -0.42 -0.26
C 1.05 -1.08 0.43
H 2.58 -2.43 -0.37
C -0.56 -3.47 0.51
C -0.30 3.81 -0.64
H 0.72 1.47 1.55
C 0.24 3.27 0.52
H -0.51 -0.97 -1.11
F -0.36 5.15 -0.77
H 0.60 3.93 1.30
C -1.04 -2.38 1.14

Rotational constants (GHz): 2.454, 0.310, 0.307

**OCc1cccc(Cl)c1, C7H7ClO**

16
OCc1cccc(Cl)c1
Cl 1.29 -2.41 -2.36
C 0.09 1.18 0.05
C 0.83 -1.02 -1.44
H 1.44 2.28 -1.20
C 1.39 0.21 -1.74
H 2.10 0.30 -2.54
C -1.47 -0.21 1.45
H -0.49 -2.15 -0.19
H -2.44 0.19 1.14
C 1.01 1.32 -0.98
C -0.08 -1.17 -0.40
C -0.46 -0.06 0.35
O -1.13 0.53 2.62
H -1.61 -1.27 1.69
H -0.19 2.04 0.65
H -0.27 0.23 2.91

Rotational constants (GHz): 2.993, 0.785, 0.637

**C=C/C=C(/CC=C)C(=O)c1ccc(C#N)cc1, C15H13NO**

30
C=C/C=C(/CC=C)C(=O)c1ccc(C#N)cc1
C -0.15 -2.43 2.04
C -1.29 -0.32 0.12
H -0.53 2.32 0.22
H 1.42 0.03 0.20
C -0.53 -3.54 1.42
H 0.90 -2.28 2.26
C -1.08 -1.31 2.42
C 0.23 3.42 1.83
C 1.02 0.10 -0.80
H -0.92 -1.02 3.46
C -0.35 -0.03 -1.01
H 0.18 -4.31 1.14
H 0.34 4.33 1.27
O -2.40 -0.78 -0.12
C -0.03 0.30 -3.38
C -0.87 -0.11 1.54
C -0.87 0.06 -2.30
C -0.41 1.07 2.01
H -0.43 0.38 -4.38
H -1.94 -0.05 -2.44
C 1.87 0.32 -1.88
H -2.11 -1.65 2.31
H 0.52 3.44 2.87
C -0.24 2.30 1.27
N 2.93 0.85 -5.17
C 2.22 0.66 -4.27
C 1.34 0.42 -3.16
H -1.57 -3.71 1.18
H 2.94 0.42 -1.73
H -0.18 1.12 3.07

Rotational constants (GHz): 0.673, 0.292, 0.245

**C[Si](C)(C)CC(=O)/N=C/CF, C7H14FNOSi**

25
C[Si](C)(C)CC(=O)/N=C/CF
H -1.62 -0.22 -3.32
H 0.05 -2.72 2.05
C 0.76 -0.84 -0.52
O -1.43 -1.61 -1.07
H 2.67 -0.50 2.97
Si 0.80 -0.47 1.34
C -1.46 0.66 -2.68
C 2.58 -0.67 1.90
N -0.93 0.58 -1.53
H -0.31 -1.51 3.28
H -0.81 1.40 1.32
H 0.83 1.99 1.10
C -1.94 1.97 -3.21
C -0.61 -0.73 -1.07
F -1.70 2.03 -4.57
H 2.95 -1.67 1.69
H 3.23 0.04 1.39
H 1.11 -1.87 -0.66
H -1.44 2.79 -2.72
H -3.02 2.06 -3.06
H 1.44 -0.15 -1.02
H 0.27 1.51 2.71
C -0.30 -1.70 2.21
H -1.32 -1.64 1.84
C 0.22 1.27 1.64

Rotational constants (GHz): 1.856, 0.387, 0.363